## Calculated tautomers (isolated molecules, 298.15 K, machine-learned potential, ±1.5 kJ/mol)

tautomer A: tautomer B, ΔH (A to B) (kJ/mol), ΔG (A to B) (kJ/mol)
- CC(=O)C(C)=NO: C=C(O)C(C)=NO, 39.2, 41.9
- CC(=O)C(C)=NO: C=C(O)C(C)N=O, 133.5, 137.2
- CC(=O)C(C)=NO: CC(=O)C(C)N=O, 87.5, 86.2
- C=C(C)C=NOC(C)=O: C=C(C)C=NOC(=C)O, 92.3, 93.4
- CC=CCNC(C)=O: C=C(O)NCC=CC, 101.0, 104.6
- CC=CCNC(C)=O: CC=CCN=C(C)O, 54.4, 57.0